Acidities of O=C(CCO)OC(=O)CC(F)F, computed (isolated molecules, 298.15 K, from a machine-learned potential, ±0.5 kcal/mol)

| ion formed | atom | deprotonation enthalpy (kcal/mol) |
| --- | --- | --- |
| O=C([CH-]C(F)F)OC(=O)CCO | C | 336.2 |
| O=C([CH-]CO)OC(=O)CC(F)F | C | 344.5 |
| O=C(CC[O-])OC(=O)CC(F)F | O | 353.9 |